Computed bond dissociation enthalpy by substituent (gas phase, 298.15 K, ±2 kJ/mol)

{"substituent": "vinyl", "molecule": "C=CCCCCCF", "product": "C=C[CH]CCCCF + [H]", "bond_dissociation_enthalpy_kj_per_mol": 358}
{"substituent": "phenyl", "molecule": "FCCCCCc1ccccc1", "product": "FCCCC[CH]c1ccccc1 + [H]", "bond_dissociation_enthalpy_kj_per_mol": 369}
{"substituent": "ethynyl", "molecule": "C#CCCCCCF", "product": "C#C[CH]CCCCF + [H]", "bond_dissociation_enthalpy_kj_per_mol": 371}
{"substituent": "formyl", "molecule": "O=CCCCCCF", "product": "O=C[CH]CCCCF + [H]", "bond_dissociation_enthalpy_kj_per_mol": 379}
{"substituent": "acetamido", "molecule": "CC(=O)NCCCCCF", "product": "CC(=O)N[CH]CCCCF + [H]", "bond_dissociation_enthalpy_kj_per_mol": 383}
{"substituent": "amino", "molecule": "NCCCCCF", "product": "N[CH]CCCCF + [H]", "bond_dissociation_enthalpy_kj_per_mol": 384}
{"substituent": "acetyl", "molecule": "CC(=O)CCCCCF", "product": "CC(=O)[CH]CCCCF + [H]", "bond_dissociation_enthalpy_kj_per_mol": 385}
{"substituent": "dimethylamino", "molecule": "CN(C)CCCCCF", "product": "CN(C)[CH]CCCCF + [H]", "bond_dissociation_enthalpy_kj_per_mol": 385}
{"substituent": "methylthio", "molecule": "CSCCCCCF", "product": "CS[CH]CCCCF + [H]", "bond_dissociation_enthalpy_kj_per_mol": 387}
{"substituent": "cyano", "molecule": "N#CCCCCCF", "product": "N#C[CH]CCCCF + [H]", "bond_dissociation_enthalpy_kj_per_mol": 387}
{"substituent": "carboxy", "molecule": "O=C(O)CCCCCF", "product": "O=C(O)[CH]CCCCF + [H]", "bond_dissociation_enthalpy_kj_per_mol": 392}
{"substituent": "carbamoyl", "molecule": "NC(=O)CCCCCF", "product": "NC(=O)[CH]CCCCF + [H]", "bond_dissociation_enthalpy_kj_per_mol": 392}
{"substituent": "hydroxy", "molecule": "OCCCCCF", "product": "O[CH]CCCCF + [H]", "bond_dissociation_enthalpy_kj_per_mol": 392}
{"substituent": "mercapto", "molecule": "FCCCCCS", "product": "FCCCC[CH]S + [H]", "bond_dissociation_enthalpy_kj_per_mol": 393}
{"substituent": "methoxycarbonyl", "molecule": "COC(=O)CCCCCF", "product": "COC(=O)[CH]CCCCF + [H]", "bond_dissociation_enthalpy_kj_per_mol": 394}
{"substituent": "methoxy", "molecule": "COCCCCCF", "product": "CO[CH]CCCCF + [H]", "bond_dissociation_enthalpy_kj_per_mol": 396}
{"substituent": "nitro", "molecule": "O=[N+]([O-])CCCCCF", "product": "O=[N+]([O-])[CH]CCCCF + [H]", "bond_dissociation_enthalpy_kj_per_mol": 405}
{"substituent": "cyclopropyl", "molecule": "FCCCCCC1CC1", "product": "FCCCC[CH]C1CC1 + [H]", "bond_dissociation_enthalpy_kj_per_mol": 407}
{"substituent": "chloro", "molecule": "FCCCCCCl", "product": "FCCCC[CH]Cl + [H]", "bond_dissociation_enthalpy_kj_per_mol": 408}
{"substituent": "acetoxy", "molecule": "CC(=O)OCCCCCF", "product": "CC(=O)O[CH]CCCCF + [H]", "bond_dissociation_enthalpy_kj_per_mol": 410}
{"substituent": "bromo", "molecule": "FCCCCCBr", "product": "FCCCC[CH]Br + [H]", "bond_dissociation_enthalpy_kj_per_mol": 412}
{"substituent": "tert-butyl", "molecule": "CC(C)(C)CCCCCF", "product": "CC(C)(C)[CH]CCCCF + [H]", "bond_dissociation_enthalpy_kj_per_mol": 413}
{"substituent": "ethyl", "molecule": "CCCCCCCF", "product": "CC[CH]CCCCF + [H]", "bond_dissociation_enthalpy_kj_per_mol": 413}
{"substituent": "methyl", "molecule": "CCCCCCF", "product": "C[CH]CCCCF + [H]", "bond_dissociation_enthalpy_kj_per_mol": 413}
{"substituent": "benzyl", "molecule": "FCCCCCCc1ccccc1", "product": "FCCCC[CH]Cc1ccccc1 + [H]", "bond_dissociation_enthalpy_kj_per_mol": 414}
{"substituent": "isopropyl", "molecule": "CC(C)CCCCCF", "product": "CC(C)[CH]CCCCF + [H]", "bond_dissociation_enthalpy_kj_per_mol": 416}
{"substituent": "hydroxymethyl", "molecule": "OCCCCCCF", "product": "OC[CH]CCCCF + [H]", "bond_dissociation_enthalpy_kj_per_mol": 416}
{"substituent": "fluoro", "molecule": "FCCCCCF", "product": "F[CH]CCCCF + [H]", "bond_dissociation_enthalpy_kj_per_mol": 416}
{"substituent": "aminomethyl", "molecule": "NCCCCCCF", "product": "NC[CH]CCCCF + [H]", "bond_dissociation_enthalpy_kj_per_mol": 416}
{"substituent": "methylsulfonyl", "molecule": "CS(=O)(=O)CCCCCF", "product": "CS(=O)(=O)[CH]CCCCF + [H]", "bond_dissociation_enthalpy_kj_per_mol": 418}
{"substituent": "H", "molecule": "CCCCCF", "product": "[CH2]CCCCF + [H]", "bond_dissociation_enthalpy_kj_per_mol": 424}
{"substituent": "trifluoromethyl", "molecule": "FCCCCCC(F)(F)F", "product": "FCCCC[CH]C(F)(F)F + [H]", "bond_dissociation_enthalpy_kj_per_mol": 427}

{"substituent": "vinyl", "molecule": "C=CC=C=CCNC(C)=O", "product": "C=C[C]=C=CCNC(C)=O + [H]", "bond_dissociation_enthalpy_kj_per_mol": 359}
{"substituent": "dihydroxyboryl", "molecule": "CC(=O)NCC=C=CB(O)O", "product": "CC(=O)NCC=C=[C]B(O)O + [H]", "bond_dissociation_enthalpy_kj_per_mol": 374}
{"substituent": "H", "molecule": "C=C=CCNC(C)=O", "product": "[CH]=C=CCNC(C)=O + [H]", "bond_dissociation_enthalpy_kj_per_mol": 378}
{"substituent": "chloromethyl", "molecule": "CC(=O)NCC=C=CCCl", "product": "CC(=O)NCC=C=[C]CCl + [H]", "bond_dissociation_enthalpy_kj_per_mol": 379}
{"substituent": "trifluoromethyl", "molecule": "CC(=O)NCC=C=CC(F)(F)F", "product": "CC(=O)NCC=C=[C]C(F)(F)F + [H]", "bond_dissociation_enthalpy_kj_per_mol": 400}
{"substituent": "trifluoromethoxy", "molecule": "CC(=O)NCC=C=COC(F)(F)F", "product": "CC(=O)NCC=C=[C]OC(F)(F)F + [H]", "bond_dissociation_enthalpy_kj_per_mol": 423}

{"substituent": "H", "molecule": "C=CCOC(=O)c1ccccc1", "product": "C=CCOC(=O)c1[c]cccc1 + [H]", "bond_dissociation_enthalpy_kj_per_mol": 475}
{"substituent": "isopropyl", "molecule": "C=CCOC(=O)c1cccc(C(C)C)c1", "product": "C=CCOC(=O)c1[c]ccc(C(C)C)c1 + [H]", "bond_dissociation_enthalpy_kj_per_mol": 476}
{"substituent": "ethyl", "molecule": "C=CCOC(=O)c1cccc(CC)c1", "product": "C=CCOC(=O)c1[c]ccc(CC)c1 + [H]", "bond_dissociation_enthalpy_kj_per_mol": 476}
{"substituent": "aminomethyl", "molecule": "C=CCOC(=O)c1cccc(CN)c1", "product": "C=CCOC(=O)c1[c]ccc(CN)c1 + [H]", "bond_dissociation_enthalpy_kj_per_mol": 476}
{"substituent": "tert-butyl", "molecule": "C=CCOC(=O)c1cccc(C(C)(C)C)c1", "product": "C=CCOC(=O)c1[c]ccc(C(C)(C)C)c1 + [H]", "bond_dissociation_enthalpy_kj_per_mol": 476}
{"substituent": "methyl", "molecule": "C=CCOC(=O)c1cccc(C)c1", "product": "C=CCOC(=O)c1[c]ccc(C)c1 + [H]", "bond_dissociation_enthalpy_kj_per_mol": 476}
{"substituent": "methoxycarbonyl", "molecule": "C=CCOC(=O)c1cccc(C(=O)OC)c1", "product": "C=CCOC(=O)c1[c]ccc(C(=O)OC)c1 + [H]", "bond_dissociation_enthalpy_kj_per_mol": 476}
{"substituent": "carbamoyl", "molecule": "C=CCOC(=O)c1cccc(C(N)=O)c1", "product": "C=CCOC(=O)c1[c]ccc(C(N)=O)c1 + [H]", "bond_dissociation_enthalpy_kj_per_mol": 477}
{"substituent": "acetyl", "molecule": "C=CCOC(=O)c1cccc(C(C)=O)c1", "product": "C=CCOC(=O)c1[c]ccc(C(C)=O)c1 + [H]", "bond_dissociation_enthalpy_kj_per_mol": 477}
{"substituent": "hydroxymethyl", "molecule": "C=CCOC(=O)c1cccc(CO)c1", "product": "C=CCOC(=O)c1[c]ccc(CO)c1 + [H]", "bond_dissociation_enthalpy_kj_per_mol": 477}
{"substituent": "formyl", "molecule": "C=CCOC(=O)c1cccc(C=O)c1", "product": "C=CCOC(=O)c1[c]ccc(C=O)c1 + [H]", "bond_dissociation_enthalpy_kj_per_mol": 477}
{"substituent": "carboxy", "molecule": "C=CCOC(=O)c1cccc(C(=O)O)c1", "product": "C=CCOC(=O)c1[c]ccc(C(=O)O)c1 + [H]", "bond_dissociation_enthalpy_kj_per_mol": 477}
{"substituent": "phenyl", "molecule": "C=CCOC(=O)c1cccc(-c2ccccc2)c1", "product": "C=CCOC(=O)c1[c]ccc(-c2ccccc2)c1 + [H]", "bond_dissociation_enthalpy_kj_per_mol": 477}
{"substituent": "ethynyl", "molecule": "C#Cc1cccc(C(=O)OCC=C)c1", "product": "C#Cc1cc[c]c(C(=O)OCC=C)c1 + [H]", "bond_dissociation_enthalpy_kj_per_mol": 477}
{"substituent": "vinyl", "molecule": "C=CCOC(=O)c1cccc(C=C)c1", "product": "C=CCOC(=O)c1[c]ccc(C=C)c1 + [H]", "bond_dissociation_enthalpy_kj_per_mol": 477}
{"substituent": "cyclopropyl", "molecule": "C=CCOC(=O)c1cccc(C2CC2)c1", "product": "C=CCOC(=O)c1[c]ccc(C2CC2)c1 + [H]", "bond_dissociation_enthalpy_kj_per_mol": 477}
{"substituent": "acetoxy", "molecule": "C=CCOC(=O)c1cccc(OC(C)=O)c1", "product": "C=CCOC(=O)c1[c]ccc(OC(C)=O)c1 + [H]", "bond_dissociation_enthalpy_kj_per_mol": 478}
{"substituent": "mercapto", "molecule": "C=CCOC(=O)c1cccc(S)c1", "product": "C=CCOC(=O)c1[c]ccc(S)c1 + [H]", "bond_dissociation_enthalpy_kj_per_mol": 478}
{"substituent": "trifluoromethyl", "molecule": "C=CCOC(=O)c1cccc(C(F)(F)F)c1", "product": "C=CCOC(=O)c1[c]ccc(C(F)(F)F)c1 + [H]", "bond_dissociation_enthalpy_kj_per_mol": 478}
{"substituent": "acetamido", "molecule": "C=CCOC(=O)c1cccc(NC(C)=O)c1", "product": "C=CCOC(=O)c1[c]ccc(NC(C)=O)c1 + [H]", "bond_dissociation_enthalpy_kj_per_mol": 478}
{"substituent": "methylsulfonyl", "molecule": "C=CCOC(=O)c1cccc(S(C)(=O)=O)c1", "product": "C=CCOC(=O)c1[c]ccc(S(C)(=O)=O)c1 + [H]", "bond_dissociation_enthalpy_kj_per_mol": 479}
{"substituent": "bromo", "molecule": "C=CCOC(=O)c1cccc(Br)c1", "product": "C=CCOC(=O)c1[c]ccc(Br)c1 + [H]", "bond_dissociation_enthalpy_kj_per_mol": 479}
{"substituent": "cyano", "molecule": "C=CCOC(=O)c1cccc(C#N)c1", "product": "C=CCOC(=O)c1[c]ccc(C#N)c1 + [H]", "bond_dissociation_enthalpy_kj_per_mol": 479}
{"substituent": "methylthio", "molecule": "C=CCOC(=O)c1cccc(SC)c1", "product": "C=CCOC(=O)c1[c]ccc(SC)c1 + [H]", "bond_dissociation_enthalpy_kj_per_mol": 479}
{"substituent": "chloro", "molecule": "C=CCOC(=O)c1cccc(Cl)c1", "product": "C=CCOC(=O)c1[c]ccc(Cl)c1 + [H]", "bond_dissociation_enthalpy_kj_per_mol": 479}
{"substituent": "amino", "molecule": "C=CCOC(=O)c1cccc(N)c1", "product": "C=CCOC(=O)c1[c]ccc(N)c1 + [H]", "bond_dissociation_enthalpy_kj_per_mol": 479}
{"substituent": "methoxy", "molecule": "C=CCOC(=O)c1cccc(OC)c1", "product": "C=CCOC(=O)c1[c]ccc(OC)c1 + [H]", "bond_dissociation_enthalpy_kj_per_mol": 479}
{"substituent": "hydroxy", "molecule": "C=CCOC(=O)c1cccc(O)c1", "product": "C=CCOC(=O)c1[c]ccc(O)c1 + [H]", "bond_dissociation_enthalpy_kj_per_mol": 479}
{"substituent": "fluoro", "molecule": "C=CCOC(=O)c1cccc(F)c1", "product": "C=CCOC(=O)c1[c]ccc(F)c1 + [H]", "bond_dissociation_enthalpy_kj_per_mol": 480}
{"substituent": "nitro", "molecule": "C=CCOC(=O)c1cccc([N+](=O)[O-])c1", "product": "C=CCOC(=O)c1[c]ccc([N+](=O)[O-])c1 + [H]", "bond_dissociation_enthalpy_kj_per_mol": 480}
{"substituent": "dimethylamino", "molecule": "C=CCOC(=O)c1cccc(N(C)C)c1", "product": "C=CCOC(=O)c1[c]ccc(N(C)C)c1 + [H]", "bond_dissociation_enthalpy_kj_per_mol": 480}